# Conformers of O=CN1CCC(C(=O)O)CC1 (computed, isolated molecules, atoms numbered as in the SMILES, hydrogens last, machine-learned potential, ±0.4 kJ/mol)

conformer	shape	relative energy (kJ/mol)
1	O1-C2-N3-C4 2°; C5-C6-C7-O8 116°; C6-C7-O9-H18 179°	0.00
2	O1-C2-N3-C4 -178°; C5-C6-C7-O8 113°; C6-C7-O9-H18 179°	0.92
3	O1-C2-N3-C4 -176°; C5-C6-C7-O8 -105°; C6-C7-O9-H18 -178°	3.62
4	O1-C2-N3-C4 -175°; C5-C6-C7-O8 -11°; C6-C7-O9-H18 178°	18.73
5	O1-C2-N3-C4 179°; C5-C6-C7-O8 -23°; C6-C7-O9-H18 177°	21.55